Heats of reaction (computed, gas phase, 298.15 K, from a machine-learned potential, ±3 kJ/mol)

| reaction | type | reaction enthalpy (kJ/mol) | Gibbs energy of reaction (kJ/mol) | log10 K |
| --- | --- | --- | --- | --- |
| CSc1cc([N+](=O)[O-])c(NC(C)=O)nn1 + water (O) = CSc1ccc(NC(C)=O)nn1 + nitric acid (O[N+](=O)[O-]) | reverse of the nitration of the aromatic ring with nitric acid | 85 | 77 | -13.4 |
| ethane (CC) + CSc1ccc(NC=O)nn1 = CSc1ccc(NC(C)=O)nn1 + methane (C) | reverse of the exchange of groups with methane | -38 | -38 | 6.6 |
| CC(=O)Nc1ccc(SCCl)nn1 + hydrogen chloride (Cl) = CSc1ccc(NC(C)=O)nn1 + chlorine (ClCl) | reverse of the chlorination of a saturated carbon | 106 | 103 | -18.0 |
| CSc1cc(Cl)c(NC(C)=O)nn1 + hydrogen chloride (Cl) = CSc1ccc(NC(C)=O)nn1 + chlorine (ClCl) | reverse of the chlorination of the aromatic ring | 101 | 96 | -16.8 |
| CC(=O)Nc1ccc(S(C)=O)nn1 + water (O) = CSc1ccc(NC(C)=O)nn1 + hydrogen peroxide (OO) | reverse of the oxidation of the sulfur atom with hydrogen peroxide | 202 | 196 | -34.3 |
| CSc1nnc(NC(C)=O)cc1Cl + hydrogen chloride (Cl) = CSc1ccc(NC(C)=O)nn1 + chlorine (ClCl) | reverse of the chlorination of the aromatic ring | 118 | 115 | -20.1 |
| CSc1ccc(NC(=O)CCl)nn1 + hydrogen chloride (Cl) = CSc1ccc(NC(C)=O)nn1 + chlorine (ClCl) | reverse of the chlorination of a saturated carbon | 109 | 104 | -18.1 |
| acetic acid (CC(=O)O) + CSc1ccc(N)nn1 = CSc1ccc(NC(C)=O)nn1 + water (O) | reverse of the hydrolysis of the C(=O)-N bond | -8 | -2 | 0.4 |
| CSc1cc(Cl)c(S)nn1 + hydrogen chloride (Cl) = CSc1ccc(S)nn1 + chlorine (ClCl) | reverse of the chlorination of the aromatic ring | 118 | 115 | -20.1 |
| CS(=O)c1ccc(S)nn1 + water (O) = CSc1ccc(S)nn1 + hydrogen peroxide (OO) | reverse of the oxidation of the sulfur atom with hydrogen peroxide | 201 | 195 | -34.2 |
| CSc1nnc(S)cc1[N+](=O)[O-] + water (O) = CSc1ccc(S)nn1 + nitric acid (O[N+](=O)[O-]) | reverse of the nitration of the aromatic ring with nitric acid | 92 | 84 | -14.8 |
| Sc1ccc(SCCl)nn1 + hydrogen chloride (Cl) = CSc1ccc(S)nn1 + chlorine (ClCl) | reverse of the chlorination of a saturated carbon | 105 | 102 | -17.9 |
| CSc1nnc(S)cc1Cl + hydrogen chloride (Cl) = CSc1ccc(S)nn1 + chlorine (ClCl) | reverse of the chlorination of the aromatic ring | 118 | 115 | -20.1 |
| CSc1cc([N+](=O)[O-])c(S)nn1 + water (O) = CSc1ccc(S)nn1 + nitric acid (O[N+](=O)[O-]) | reverse of the nitration of the aromatic ring with nitric acid | 100 | 93 | -16.2 |
| CSc1ccc(S(C)=O)nn1 + water (O) = CSc1ccc(SC)nn1 + hydrogen peroxide (OO) | reverse of the oxidation of the sulfur atom with hydrogen peroxide | 202 | 197 | -34.5 |
| CSc1ccc(SCCl)nn1 + hydrogen chloride (Cl) = CSc1ccc(SC)nn1 + chlorine (ClCl) | reverse of the chlorination of a saturated carbon | 106 | 104 | -18.2 |
| CSc1cc([N+](=O)[O-])c(SC)nn1 + water (O) = CSc1ccc(SC)nn1 + nitric acid (O[N+](=O)[O-]) | reverse of the nitration of the aromatic ring with nitric acid | 98 | 92 | -16.1 |
| CSc1cc(Cl)c(SC)nn1 + hydrogen chloride (Cl) = CSc1ccc(SC)nn1 + chlorine (ClCl) | reverse of the chlorination of the aromatic ring | 118 | 117 | -20.5 |
| Cc1cc(Cl)c(Br)nn1 + hydrogen chloride (Cl) = Cc1ccc(Br)nn1 + chlorine (ClCl) | reverse of the chlorination of the aromatic ring | 112 | 110 | -19.2 |
| Cc1nnc(Br)cc1[N+](=O)[O-] + water (O) = Cc1ccc(Br)nn1 + nitric acid (O[N+](=O)[O-]) | reverse of the nitration of the aromatic ring with nitric acid | 97 | 89 | -15.6 |
| Cc1ccc(Cl)nn1 + hydrogen bromide (Br) = Cc1ccc(Br)nn1 + hydrogen chloride (Cl) | reverse of the exchange of bromine for chlorine | -3 | -3 | 0.5 |
| Cc1cc([N+](=O)[O-])c(Br)nn1 + water (O) = Cc1ccc(Br)nn1 + nitric acid (O[N+](=O)[O-]) | reverse of the nitration of the aromatic ring with nitric acid | 84 | 79 | -13.9 |
| Cc1nnc(Br)cc1Cl + hydrogen chloride (Cl) = Cc1ccc(Br)nn1 + chlorine (ClCl) | reverse of the chlorination of the aromatic ring | 120 | 115 | -20.2 |
| ClCc1ccc(Br)nn1 + hydrogen chloride (Cl) = Cc1ccc(Br)nn1 + chlorine (ClCl) | reverse of the chlorination of a saturated carbon | 108 | 104 | -18.2 |
| Cc1ccc(C(N)=O)nn1 = Cc1ccc(C#N)nn1 + water (O) | reverse of the addition of water to the C≡N bond | 109 | 62 | -10.8 |
| N#Cc1ccc(CCl)nn1 + hydrogen chloride (Cl) = Cc1ccc(C#N)nn1 + chlorine (ClCl) | reverse of the chlorination of a saturated carbon | 105 | 101 | -17.7 |
| Cc1nnc(C#N)cc1Cl + hydrogen chloride (Cl) = Cc1ccc(C#N)nn1 + chlorine (ClCl) | reverse of the chlorination of the aromatic ring | 117 | 113 | -19.8 |
| Cc1cc(Cl)c(C#N)nn1 + hydrogen chloride (Cl) = Cc1ccc(C#N)nn1 + chlorine (ClCl) | reverse of the chlorination of the aromatic ring | 112 | 110 | -19.2 |
| hydrogen cyanide (C#N) + Cc1ccc(C)nn1 = Cc1ccc(C#N)nn1 + methane (C) | reverse of the exchange of groups with methane | -13 | -10 | 1.7 |
| Cc1nnc(C#N)cc1[N+](=O)[O-] + water (O) = Cc1ccc(C#N)nn1 + nitric acid (O[N+](=O)[O-]) | reverse of the nitration of the aromatic ring with nitric acid | 93 | 84 | -14.8 |
| Cc1cc([N+](=O)[O-])c(C#N)nn1 + water (O) = Cc1ccc(C#N)nn1 + nitric acid (O[N+](=O)[O-]) | reverse of the nitration of the aromatic ring with nitric acid | 83 | 78 | -13.6 |
| Cc1ccc(C)nn1 + formic acid (O=CO) = Cc1ccc(C(=O)O)nn1 + methane (C) | reverse of the exchange of groups with methane | -36 | -25 | 4.3 |
| Cc1cc(Cl)c(C(=O)O)nn1 + hydrogen chloride (Cl) = Cc1ccc(C(=O)O)nn1 + chlorine (ClCl) | reverse of the chlorination of the aromatic ring | 98 | 96 | -16.9 |
| Cc1cc([N+](=O)[O-])c(C(=O)O)nn1 + water (O) = Cc1ccc(C(=O)O)nn1 + nitric acid (O[N+](=O)[O-]) | reverse of the nitration of the aromatic ring with nitric acid | 74 | 69 | -12.1 |
| Cc1nnc(C(=O)O)cc1[N+](=O)[O-] + water (O) = Cc1ccc(C(=O)O)nn1 + nitric acid (O[N+](=O)[O-]) | reverse of the nitration of the aromatic ring with nitric acid | 93 | 85 | -14.9 |
| O=C(O)c1ccc(CCl)nn1 + hydrogen chloride (Cl) = Cc1ccc(C(=O)O)nn1 + chlorine (ClCl) | reverse of the chlorination of a saturated carbon | 105 | 101 | -17.6 |
| Cc1nnc(C(=O)O)cc1Cl + hydrogen chloride (Cl) = Cc1ccc(C(=O)O)nn1 + chlorine (ClCl) | reverse of the chlorination of the aromatic ring | 118 | 114 | -19.9 |
| COC(=O)c1ccc(C)nn1 + water (O) = Cc1ccc(C(=O)O)nn1 + methanol (CO) | reverse of the esterification with methanol | 6 | 3 | -0.5 |
| CNC(=O)c1ccc(C)nn1 + water (O) = Cc1ccc(C(=O)O)nn1 + methylamine (CN) | reverse of the condensation of the acid with methylamine | 42 | 41 | -7.2 |
| Cc1cc([N+](=O)[O-])c(C(C)(C)C)nn1 + water (O) = Cc1ccc(C(C)(C)C)nn1 + nitric acid (O[N+](=O)[O-]) | reverse of the nitration of the aromatic ring with nitric acid | 89 | 83 | -14.6 |
| CC(C)(C)c1ccc(CCl)nn1 + hydrogen chloride (Cl) = Cc1ccc(C(C)(C)C)nn1 + chlorine (ClCl) | reverse of the chlorination of a saturated carbon | 110 | 106 | -18.6 |
| isobutane (CC(C)C) + Cc1ccc(C)nn1 = Cc1ccc(C(C)(C)C)nn1 + methane (C) | reverse of the exchange of groups with methane | -16 | -6 | 1.0 |
| Cc1nnc(C(C)(C)C)cc1Cl + hydrogen chloride (Cl) = Cc1ccc(C(C)(C)C)nn1 + chlorine (ClCl) | reverse of the chlorination of the aromatic ring | 124 | 119 | -20.9 |
| Cc1ccc(C(C)(C)CCl)nn1 + hydrogen chloride (Cl) = Cc1ccc(C(C)(C)C)nn1 + chlorine (ClCl) | reverse of the chlorination of a saturated carbon | 123 | 120 | -21.0 |
| Cc1nnc(C(C)(C)C)cc1[N+](=O)[O-] + water (O) = Cc1ccc(C(C)(C)C)nn1 + nitric acid (O[N+](=O)[O-]) | reverse of the nitration of the aromatic ring with nitric acid | 107 | 98 | -17.2 |
| Cc1cc(Cl)c(C(C)(C)C)nn1 + hydrogen chloride (Cl) = Cc1ccc(C(C)(C)C)nn1 + chlorine (ClCl) | reverse of the chlorination of the aromatic ring | 107 | 104 | -18.3 |
| Cc1cc([N+](=O)[O-])c(C(F)(F)F)nn1 + water (O) = Cc1ccc(C(F)(F)F)nn1 + nitric acid (O[N+](=O)[O-]) | reverse of the nitration of the aromatic ring with nitric acid | 79 | 72 | -12.7 |
| Cc1ccc(C)nn1 + fluoroform (FC(F)F) = Cc1ccc(C(F)(F)F)nn1 + methane (C) | reverse of the exchange of groups with methane | -2 | 6 | -1.0 |
| Cc1nnc(C(F)(F)F)cc1[N+](=O)[O-] + water (O) = Cc1ccc(C(F)(F)F)nn1 + nitric acid (O[N+](=O)[O-]) | reverse of the nitration of the aromatic ring with nitric acid | 97 | 88 | -15.3 |
| Cc1cc(Cl)c(C(F)(F)F)nn1 + hydrogen chloride (Cl) = Cc1ccc(C(F)(F)F)nn1 + chlorine (ClCl) | reverse of the chlorination of the aromatic ring | 107 | 104 | -18.2 |
| FC(F)(F)c1ccc(CCl)nn1 + hydrogen chloride (Cl) = Cc1ccc(C(F)(F)F)nn1 + chlorine (ClCl) | reverse of the chlorination of a saturated carbon | 107 | 103 | -18.0 |
| Cc1nnc(C(F)(F)F)cc1Cl + hydrogen chloride (Cl) = Cc1ccc(C(F)(F)F)nn1 + chlorine (ClCl) | reverse of the chlorination of the aromatic ring | 120 | 115 | -20.1 |
| NC(=O)c1ccc(CCl)nn1 + hydrogen chloride (Cl) = Cc1ccc(C(N)=O)nn1 + chlorine (ClCl) | reverse of the chlorination of a saturated carbon | 107 | 103 | -18.0 |
| Cc1ccc(C)nn1 + formamide (NC=O) = Cc1ccc(C(N)=O)nn1 + methane (C) | reverse of the exchange of groups with methane | -46 | -34 | 6.0 |
| Cc1cc(Cl)c(C(N)=O)nn1 + hydrogen chloride (Cl) = Cc1ccc(C(N)=O)nn1 + chlorine (ClCl) | reverse of the chlorination of the aromatic ring | 96 | 94 | -16.4 |
| Cc1cc([N+](=O)[O-])c(C(N)=O)nn1 + water (O) = Cc1ccc(C(N)=O)nn1 + nitric acid (O[N+](=O)[O-]) | reverse of the nitration of the aromatic ring with nitric acid | 78 | 73 | -12.7 |
| Cc1nnc(C(N)=O)cc1Cl + hydrogen chloride (Cl) = Cc1ccc(C(N)=O)nn1 + chlorine (ClCl) | reverse of the chlorination of the aromatic ring | 120 | 116 | -20.3 |
| Cc1ccc(C(=O)O)nn1 + ammonia (N) = Cc1ccc(C(N)=O)nn1 + water (O) | reverse of the hydrolysis of the C(=O)-N bond | -17 | -19 | 3.3 |
| Cc1nnc(C(N)=O)cc1[N+](=O)[O-] + water (O) = Cc1ccc(C(N)=O)nn1 + nitric acid (O[N+](=O)[O-]) | reverse of the nitration of the aromatic ring with nitric acid | 98 | 90 | -15.7 |
| Cc1cc([N+](=O)[O-])c(C)nn1 + water (O) = Cc1ccc(C)nn1 + nitric acid (O[N+](=O)[O-]) | reverse of the nitration of the aromatic ring with nitric acid | 105 | 99 | -17.3 |
| Cc1cc(Cl)c(C)nn1 + hydrogen chloride (Cl) = Cc1ccc(C)nn1 + chlorine (ClCl) | reverse of the chlorination of the aromatic ring | 123 | 120 | -21.1 |
| Cc1ccc(CCl)nn1 + hydrogen chloride (Cl) = Cc1ccc(C)nn1 + chlorine (ClCl) | reverse of the chlorination of a saturated carbon | 110 | 108 | -18.9 |
| Cc1ccc(C(Cl)c2ccccc2)nn1 + hydrogen chloride (Cl) = Cc1ccc(Cc2ccccc2)nn1 + chlorine (ClCl) | reverse of the chlorination of a saturated carbon | 116 | 113 | -19.7 |
| Cc1ccc(Cc2cccc(Cl)c2)nn1 + hydrogen chloride (Cl) = Cc1ccc(Cc2ccccc2)nn1 + chlorine (ClCl) | reverse of the chlorination of the aromatic ring | 124 | 121 | -21.1 |
| Cc1ccc(C)nn1 + toluene (Cc1ccccc1) = Cc1ccc(Cc2ccccc2)nn1 + methane (C) | reverse of the exchange of groups with methane | -12 | 2 | -0.3 |
| ClCc1ccc(Cc2ccccc2)nn1 + hydrogen chloride (Cl) = Cc1ccc(Cc2ccccc2)nn1 + chlorine (ClCl) | reverse of the chlorination of a saturated carbon | 110 | 105 | -18.4 |
| Cc1ccc(Cc2ccccc2Cl)nn1 + hydrogen chloride (Cl) = Cc1ccc(Cc2ccccc2)nn1 + chlorine (ClCl) | reverse of the chlorination of the aromatic ring | 125 | 122 | -21.3 |
| Cc1ccc(Cc2cccc([N+](=O)[O-])c2)nn1 + water (O) = Cc1ccc(Cc2ccccc2)nn1 + nitric acid (O[N+](=O)[O-]) | reverse of the nitration of the aromatic ring with nitric acid | 129 | 122 | -21.4 |
| Cc1ccc(Cc2ccccc2[N+](=O)[O-])nn1 + water (O) = Cc1ccc(Cc2ccccc2)nn1 + nitric acid (O[N+](=O)[O-]) | reverse of the nitration of the aromatic ring with nitric acid | 121 | 113 | -19.8 |
| Cc1nnc(Cl)cc1[N+](=O)[O-] + water (O) = Cc1ccc(Cl)nn1 + nitric acid (O[N+](=O)[O-]) | reverse of the nitration of the aromatic ring with nitric acid | 97 | 89 | -15.6 |
| ClCc1ccc(Cl)nn1 + hydrogen chloride (Cl) = Cc1ccc(Cl)nn1 + chlorine (ClCl) | reverse of the chlorination of a saturated carbon | 108 | 104 | -18.2 |
| Cc1cc([N+](=O)[O-])c(Cl)nn1 + water (O) = Cc1ccc(Cl)nn1 + nitric acid (O[N+](=O)[O-]) | reverse of the nitration of the aromatic ring with nitric acid | 84 | 79 | -13.8 |
| Cc1cc(Cl)c(Cl)nn1 + hydrogen chloride (Cl) = Cc1ccc(Cl)nn1 + chlorine (ClCl) | reverse of the chlorination of the aromatic ring | 112 | 109 | -19.2 |
| Cc1nnc(Cl)cc1Cl + hydrogen chloride (Cl) = Cc1ccc(Cl)nn1 + chlorine (ClCl) | reverse of the chlorination of the aromatic ring | 119 | 115 | -20.2 |